Calculated enthalpies of isomers (gas phase, 298.15 K, ±0.3 kcal/mol)

**C10H14O**

{"isomer": "C#CC[C@@H]1CC[C@H](C=O)CC1", "delta_h_relative_to_the_lowest_isomer_listed_kcal_per_mol": 0.2}
{"isomer": "C#CC[C@@H]1CC[C@@H](C=O)CC1", "delta_h_relative_to_the_lowest_isomer_listed_kcal_per_mol": 0.0}

**C16H20N4O**

{"isomer": "c1ncc2nc(CCC[C@]34CCC[C@@H]3OCC4)ncc2n1", "delta_h_relative_to_the_lowest_isomer_listed_kcal_per_mol": 14.5}
{"isomer": "c1ncc2nc(CCC[C@]34CCC[C@H]3OCC4)ncc2n1", "delta_h_relative_to_the_lowest_isomer_listed_kcal_per_mol": 0.0}